**Computed vibrations of CS(=O)(=O)/C(=N/c1ccccc1)c1ccccc1, C14H13NO2S (gas phase, harmonic)**

Harmonic vibrations (cm^-1): 29, 41, 45, 58, 72, 111, 169, 177, 209, 229, 255, 257, 266, 335, 403, 406, 414, 458, 477, 515, 530, 575, 593, 620, 626, 672, 704, 707, 715, 765, 780, 792, 822, 849, 863, 922, 944, 971, 974, 984, 995, 1002, 1004, 1012, 1016, 1018, 1046, 1054, 1098, 1106, 1172, 1175, 1177, 1190, 1206, 1216, 1265, 1313, 1319, 1351, 1352, 1360, 1371, 1450, 1457, 1480, 1484, 1523, 1528, 1624, 1629, 1644, 1647, 1688, 3070, 3175, 3183, 3185, 3188, 3193, 3197, 3200, 3201, 3203, 3210, 3212, 3217
Zero-point energy: 632 kJ/mol
Entropy at 298.15 K (vibrations below 60 cm^-1 counted as 60): 534.4 J/(mol K)
Rotational constants (GHz): 0.515, 0.331, 0.233